Computed reaction enthalpies from bond strengths (isolated molecules, 298.15 K, bond dissociation enthalpies in kcal/mol, ±0.5 kcal/mol)

CC(C)COCN(C)C + methane (C) → CCC(C)C + CN(C)CO
Broken: C-O in CC(C)COCN(C)C 85.9, C-H in methane (C) 104.7
Formed: C-C in CCC(C)C 89.2, O-H in CN(C)CO 104.8
ΔH = 190.6 - 194.0 = -3.4 kcal/mol

CCCOCC + chlorine (ClCl) → hydrogen chloride (Cl) + CCOCCCCl
Broken: H-C in CCCOCC 101.6, Cl-Cl in chlorine (ClCl) 57.8
Formed: H-Cl in hydrogen chloride (Cl) 103.0, C-Cl in CCOCCCCl 85.9
ΔH = 159.4 - 188.9 = -29.5 kcal/mol

CCCOCC#N + chlorine (ClCl) → hydrogen chloride (Cl) + CCC(Cl)OCC#N
Broken: H-C in CCCOCC#N 96.7, Cl-Cl in chlorine (ClCl) 57.8
Formed: H-Cl in hydrogen chloride (Cl) 103.0, C-Cl in CCC(Cl)OCC#N 85.5
ΔH = 154.5 - 188.5 = -34.0 kcal/mol

CCCOCC(=O)OC + water (O) → COC(=O)O + CCCOC
Broken: C-C in CCCOCC(=O)OC 88.0, O-H in water (O) 118.6
Formed: C-O in COC(=O)O 111.9, C-H in CCCOC 96.0
ΔH = 206.6 - 207.9 = -1.3 kcal/mol

CCCOCC(N)=O + hydrogen fluoride (F) → NF + CCCOCC=O
Broken: N-C in CCCOCC(N)=O 100.9, F-H in hydrogen fluoride (F) 136.3
Formed: N-F in NF 69.7, C-H in CCCOCC=O 88.8
ΔH = 237.2 - 158.5 = 78.7 kcal/mol

CCCOCC1CC1 + water (O) → CCCOO + methylcyclopropane (CC1CC1)
Broken: O-C in CCCOCC1CC1 83.0, O-H in water (O) 118.6
Formed: O-O in CCCOO 44.0, C-H in methylcyclopropane (CC1CC1) 98.5
ΔH = 201.6 - 142.5 = 59.1 kcal/mol

CCCOCCC + hydrogen chloride (Cl) → CCCOCC(C)Cl + hydrogen ([H][H])
Broken: C-H in CCCOCCC 99.8, Cl-H in hydrogen chloride (Cl) 103.0
Formed: C-Cl in CCCOCC(C)Cl 86.0, H-H in hydrogen ([H][H]) 104.1
ΔH = 202.8 - 190.1 = 12.7 kcal/mol